Reaction enthalpies from bond strengths (calculated, gas phase, 298.15 K, bond dissociation enthalpies in kJ/mol, machine-learned potential, ±2 kJ/mol)

CCNC(=O)C(N)CC + Cl (hydrogen chloride) → CCC(N)C(=O)NCCl + C (methane): ΔH 13.7 kJ/mol
  broken: C-C in CCNC(=O)C(N)CC 347.0, Cl-H in Cl (hydrogen chloride) 431.1
  formed: C-Cl in CCC(N)C(=O)NCCl 326.4, C-H in C (methane) 438.0

CCNC(=O)C(N)CN + ClCl (chlorine) → CCNC(=O)C(N)C(N)Cl + Cl (hydrogen chloride): ΔH -143.9 kJ/mol
  broken: C-H in CCNC(=O)C(N)CN 385.7, Cl-Cl in ClCl (chlorine) 242.0
  formed: C-Cl in CCNC(=O)C(N)C(N)Cl 340.5, H-Cl in Cl (hydrogen chloride) 431.1